**Reaction thermochemistry, computed (isolated molecules, 298.15 K, machine-learned potential, ±0.7 kcal/mol)**

reaction,type,reaction enthalpy (kcal/mol),ΔG (kcal/mol)
CS(=O)N(O)C(=O)O + ClCl (chlorine) → O=C(O)N(O)S(=O)CCl + Cl (hydrogen chloride),chlorination of a saturated carbon,-22.3,-22.0
CS(=O)N(O)C(=O)O + CO (methanol) → COC(=O)N(O)S(C)=O + O (water),esterification with methanol,-1.8,-1.7
CS(=O)NC(=O)O + CO (methanol) → COC(=O)NS(C)=O + O (water),esterification with methanol,-4.5,-3.4
CS(=O)NC(=O)O + O (water) → CS(N)=O + O=C(O)O,hydrolysis of the C(=O)-N bond,-0.4,-0.7
Cc1ccc(N(C=O)C(=O)O)cc1 + O (water) → Cc1ccc(NC(=O)O)cc1 + O=CO (formic acid),hydrolysis of the C(=O)-N bond,-2.4,-4.4
Cc1ccc(N(C=O)C(=O)O)cc1 + O[N+](=O)[O-] (nitric acid) → Cc1ccc(N(C=O)C(=O)O)c([N+](=O)[O-])c1 + O (water),nitration of the aromatic ring with nitric acid,-25.5,-23.8
Cc1ccc(NC(=O)O)cc1 + O[N+](=O)[O-] (nitric acid) → Cc1ccc(NC(=O)O)cc1[N+](=O)[O-] + O (water),nitration of the aromatic ring with nitric acid,-28.5,-26.2
Cc1ccc(NC(=O)O)cc1 + ClCl (chlorine) → Cc1ccc(NC(=O)O)c(Cl)c1 + Cl (hydrogen chloride),chlorination of the aromatic ring,-30.2,-29.5
N#CCN(C(=O)O)C1CCC1 + O (water) → NC(=O)CN(C(=O)O)C1CCC1,addition of water to the C≡N bond,-22.6,-10.6
N#CCN(C(=O)O)C1CCC1 + [H][H] (hydrogen) → CCC(C)N(CC#N)C(=O)O,opening of the four-membered ring with hydrogen,-35.4,-27.7
N#CCN(C(=O)O)c1ccc(Cl)cc1 + C (methane) → CC#N (acetonitrile) + CN(C(=O)O)c1ccc(Cl)cc1,exchange of groups with methane,-1.3,-2.4
N#CCN(C(=O)O)c1ccc(Cl)cc1 + O[N+](=O)[O-] (nitric acid) → N#CCN(C(=O)O)c1ccc(Cl)cc1[N+](=O)[O-] + O (water),nitration of the aromatic ring with nitric acid,-25.6,-23.5
N#CCN(C(=O)O)c1cccs1 + ClCl (chlorine) → N#CC(Cl)N(C(=O)O)c1cccs1 + Cl (hydrogen chloride),chlorination of a saturated carbon,-22.7,-21.8
N#CCN(C(=O)O)c1cccs1 + O[N+](=O)[O-] (nitric acid) → N#CCN(C(=O)O)c1cc([N+](=O)[O-])cs1 + O (water),nitration of the aromatic ring with nitric acid,-28.0,-25.9
N#CCN(CC#N)C(=O)O + ClCl (chlorine) → N#CCN(C(=O)O)C(Cl)C#N + Cl (hydrogen chloride),chlorination of a saturated carbon,-23.9,-23.0
N#CCN(CC#N)C(=O)O + CO (methanol) → COC(=O)N(CC#N)CC#N + O (water),esterification with methanol,-5.1,-3.8